Calculated geometry and vibrations (isolated molecules, Å, at the energy minimum):

**CS(=O)(=O)[C@H]1C=C1C=O, C5H6O3S**

Harmonic vibrations (cm^-1): 44, 72, 132, 176, 184, 208, 288, 314, 347, 417, 520, 536, 586, 714, 756, 778, 798, 963, 978, 987, 999, 1035, 1068, 1176, 1210, 1284, 1356, 1377, 1403, 1460, 1464, 1729, 1795, 3003, 3059, 3132, 3167, 3174, 3308
Zero-point energy: 65.8 kcal/mol
Entropy at 298.15 K (vibrations below 60 cm^-1 counted as 60): 404.3 J/(mol K)
Rotational constants (GHz): 2.557, 1.074, 0.905

15
CS(=O)(=O)[C@H]1C=C1C=O
C 0.5339 1.4495 -1.3549
S 0.6006 1.2643 0.3985
O -0.6602 1.6789 0.9452
O 1.8249 1.8459 0.8667
C 0.7073 -0.4932 0.6238
C -0.0995 -1.0826 1.7421
C -0.5428 -1.3006 0.5418
C -1.5574 -1.8107 -0.3763
O -1.5249 -1.5815 -1.5633
H 0.4543 2.5180 -1.5415
H -0.3349 0.9189 -1.7350
H 1.4528 1.0595 -1.7840
H 1.6771 -0.8945 0.3484
H -0.1715 -1.1653 2.8092
H -2.3597 -2.4066 0.0793

**CC(C)CC(=O)N(C)CN, C7H16N2O**

Harmonic vibrations (cm^-1): 42, 62, 76, 92, 137, 154, 160, 229, 258, 274, 306, 354, 376, 412, 444, 447, 540, 604, 626, 794, 852, 866, 894, 914, 933, 974, 985, 1008, 1117, 1129, 1133, 1147, 1161, 1207, 1213, 1268, 1292, 1324, 1368, 1384, 1402, 1404, 1418, 1420, 1449, 1461, 1478, 1495, 1496, 1500, 1510, 1511, 1521, 1532, 1662, 1712, 3014, 3017, 3023, 3025, 3054, 3068, 3083, 3094, 3102, 3104, 3110, 3132, 3144, 3148, 3512, 3603
Zero-point energy: 146.9 kcal/mol
Entropy at 298.15 K (vibrations below 60 cm^-1 counted as 60): 460.1 J/(mol K)
Rotational constants (GHz): 2.451, 0.704, 0.617

26
CC(C)CC(=O)N(C)CN
C 0.8470 1.9448 1.4735
C 1.6978 0.9387 0.7089
C 2.8818 1.6319 0.0464
C 0.8714 0.2123 -0.3453
C -0.1446 -0.7507 0.2420
O -0.1671 -1.0217 1.4356
N -1.0278 -1.3294 -0.6212
C -1.1814 -0.9114 -2.0005
C -2.0643 -2.1753 -0.0272
N -3.1007 -1.4948 0.7105
H 1.4407 2.4544 2.2321
H 0.4556 2.7048 0.7926
H 0.0116 1.4545 1.9685
H 2.0665 0.1932 1.4149
H 2.5382 2.3681 -0.6835
H 3.5225 0.9187 -0.4731
H 3.4884 2.1559 0.7845
H 0.3609 0.9458 -0.9763
H 1.5265 -0.3582 -1.0109
H -1.6465 -1.7206 -2.5590
H -1.8063 -0.0198 -2.1031
H -0.2162 -0.7085 -2.4546
H -2.5171 -2.7380 -0.8409
H -1.5733 -2.8675 0.6501
H -2.6879 -1.0149 1.4990
H -3.5759 -0.8121 0.1369